Conformers of ClC1(C#C[C@@H]2CCCS2)CCCCC1, calculated (isolated molecules, atoms numbered as in the SMILES, hydrogens last, machine-learned potential, ±0.1 kcal/mol)

{"conformer": "1", "shape": "Cl1 on C2 equatorial; C3 on C2 axial", "delta_e_kcal_per_mol": 0.00}
{"conformer": "2", "shape": "Cl1 on C2 axial; C3 on C2 equatorial", "delta_e_kcal_per_mol": 0.52}
{"conformer": "3", "shape": "Cl1 on C2 axial; C3 on C2 equatorial", "delta_e_kcal_per_mol": 0.89}
{"conformer": "4", "shape": "Cl1 on C2 axial; C3 on C2 equatorial", "delta_e_kcal_per_mol": 0.93}
{"conformer": "5", "shape": "differs in other angles", "delta_e_kcal_per_mol": 6.72}